## Isomers, calculated (isolated molecules, 298.15 K)

### C9H9FOS (±0.5 kcal/mol)

| isomer | relative enthalpy (kcal/mol) |
| --- | --- |
| COC(=S)Cc1ccc(F)cc1 | 14.7 |
| O=C(/C=C/CF)Cc1cccs1 | 25.7 |
| CSC(=O)Cc1ccc(F)cc1 | 0.0 |

### C4H8O3 (±0.17 kcal/mol)

| isomer | relative enthalpy (kcal/mol) |
| --- | --- |
| OC/C=C\COO | 0.0 |
| OC/C=C/COO | 0.4 |

### C11H21NO2S2 (±0.7 kcal/mol)

| isomer | relative enthalpy (kcal/mol) |
| --- | --- |
| N[C@H]1[C@H](CO[C@H]2OCCCS2)CCC[C@@H]1S | 5.5 |
| CS(=O)(=O)[C@H]1S[C@H]2CCCCC[C@H]2C[C@@H]1N | 0.0 |
| CN[C@]1(C(C)C)CCS[C@H](SC(=O)OC)C1 | 1.7 |
| CS(=O)(=O)[C@H]1CCCS[C@@H]2NCCC[C@@H]2C1 | 5.1 |
| C=C(S)[C@H]1CCC[C@@H](S(C)(=O)=O)[C@H](CN)C1 | 16.2 |
| CO[C@H]1CS[C@H]2CO[C@H](C)[C@@](C)(N)[C@]2(S)C1 | 10.9 |